**Calculated conformers (gas phase, atoms numbered as in the SMILES, hydrogens last, from a machine-learned potential, ±0.4 kJ/mol)**

Cc1cc(F)c(CCC[C@H]2C[C@@H](F)O2)c2c1CCS2:

| conformer | shape | ΔE (kJ/mol) |
| --- | --- | --- |
| 1 | C4-C6-C7-C8 -100°; C6-C7-C8-C9 63°; C7-C8-C9-C10 178°; C8-C9-C10-C11 -167° | 0.00 |
| 2 | C4-C6-C7-C8 -103°; C6-C7-C8-C9 62°; C7-C8-C9-C10 -175°; C8-C9-C10-C11 75° | 0.77 |
| 3 | C4-C6-C7-C8 -101°; C6-C7-C8-C9 62°; C7-C8-C9-C10 -178°; C8-C9-C10-C11 74° | 0.85 |
| 4 | C4-C6-C7-C8 -95°; C6-C7-C8-C9 -178°; C7-C8-C9-C10 -180°; C8-C9-C10-C11 75° | 2.36 |
| 5 | C4-C6-C7-C8 93°; C6-C7-C8-C9 176°; C7-C8-C9-C10 178°; C8-C9-C10-C11 -168° | 2.79 |

C=CCCC(=O)[C@H](O)CN:

| conformer | shape | ΔE (kJ/mol) |
| --- | --- | --- |
| 1 | C1-C2-C3-C4 119°; C2-C3-C4-C5 177°; C3-C4-C5-O6 -8°; C4-C5-C7-O8 174°; C5-C7-O8-H19 9°; hydrogen bond O8-H···O6 1.97 Å | 0.00 |
| 2 | C1-C2-C3-C4 109°; C2-C3-C4-C5 -74°; C3-C4-C5-O6 -23°; C4-C5-C7-O8 174°; C5-C7-O8-H19 9°; hydrogen bond O8-H···O6 1.97 Å | 0.76 |
| 3 | C1-C2-C3-C4 -115°; C2-C3-C4-C5 70°; C3-C4-C5-O6 42°; C4-C5-C7-O8 -167°; C5-C7-O8-H19 -7°; hydrogen bond O8-H···O6 2.01 Å | 2.36 |
| 4 | C1-C2-C3-C4 4°; C2-C3-C4-C5 64°; C3-C4-C5-O6 -130°; C4-C5-C7-O8 175°; C5-C7-O8-H19 7°; hydrogen bond O8-H···O6 1.95 Å | 3.73 |
| 5 | C1-C2-C3-C4 -4°; C2-C3-C4-C5 -72°; C3-C4-C5-O6 -24°; C4-C5-C7-O8 -57°; C5-C7-O8-H19 -90°; hydrogen bond O8-H···N10 2.08 Å | 5.85 |

C#CCC/C(O)=C\S:

| conformer | shape | ΔE (kJ/mol) |
| --- | --- | --- |
| 1 | C2-C3-C4-C5 -63°; C3-C4-C5-O6 -70°; C4-C5-O6-H14 177°; C5-C7-S8-H16 -79° | 0.00 |
| 2 | C2-C3-C4-C5 67°; C3-C4-C5-O6 -69°; C4-C5-O6-H14 19°; C5-C7-S8-H16 117° | 0.03 |
| 3 | C2-C3-C4-C5 -62°; C3-C4-C5-O6 -70°; C4-C5-O6-H14 176°; C5-C7-S8-H16 122° | 0.05 |
| 4 | C2-C3-C4-C5 177°; C3-C4-C5-O6 -73°; C4-C5-O6-H14 177°; C5-C7-S8-H16 116° | 1.13 |
| 5 | C2-C3-C4-C5 176°; C3-C4-C5-O6 -67°; C4-C5-O6-H14 179°; C5-C7-S8-H16 -109° | 1.80 |

Cc1cnc(P(C)C)cc1S:

| conformer | shape | ΔE (kJ/mol) |
| --- | --- | --- |
| 1 | N4-C5-P6-C7 -51°; C9-C10-S11-H23 0° | 0.00 |
| 2 | N4-C5-P6-C7 -50°; C9-C10-S11-H23 -177° | 3.41 |
| 3 | N4-C5-P6-C7 -121°; C9-C10-S11-H23 0° | 13.15 |
| 4 | N4-C5-P6-C7 -128°; C9-C10-S11-H23 -175° | 15.87 |